Chain link cut from silver, Ag52, calculated:

Root-mean-square spreads of the atoms along three axes (Å): as cut 4.7 × 4.5 × 1.0, relaxed 3.2 × 2.9 × 1.9

Energy released: 20.2 eV, error not measured

As cut (Å):
Ag (-8.12, -2.00, -2.06); Ag (-8.13, -0.02, 0.01); Ag (-8.12, 2.02, -2.06); Ag (-6.07, -4.06, -2.02); Ag (-6.10, -2.03, 0.01); Ag (-6.03, 0.07, -2.11); Ag (-6.06, 2.06, 0.04); Ag (-6.10, 4.08, -2.04); Ag (-6.09, 6.11, 0.01); Ag (-4.05, -6.10, -1.99); Ag (-4.13, -4.07, 0.00); Ag (-4.07, -2.02, -2.01); Ag (-4.02, -0.01, -0.01); Ag (-4.08, 2.03, -2.07); Ag (-4.06, 4.10, -0.01); Ag (-4.05, 6.08, -2.03); Ag (-4.04, 8.09, -0.01); Ag (-2.03, -6.10, 0.00); Ag (-2.03, -4.06, -2.04); Ag (-2.03, 0.01, -2.03); Ag (-2.03, 2.06, 0.02); Ag (-2.03, 6.08, 0.01); Ag (-2.05, 8.12, -2.05); Ag (0.03, -8.14, -0.01); Ag (0.02, -6.08, -2.04); Ag (-0.01, 0.01, -0.03); Ag (-0.01, 2.04, -2.06); Ag (0.02, 6.08, -2.06); Ag (0.02, 8.12, -0.00); Ag (2.04, -6.08, 0.01); Ag (2.01, -4.08, -2.04); Ag (2.03, 0.01, -2.03); Ag (2.03, 2.04, 0.02); Ag (2.01, 6.08, -0.00); Ag (2.02, 8.12, -2.03); Ag (4.06, -6.10, -2.08); Ag (4.08, -4.09, -0.00); Ag (4.10, -2.03, -2.00); Ag (4.06, 0.02, -0.02); Ag (4.07, 2.03, -2.01); Ag (4.06, 4.11, -0.00); Ag (4.05, 6.09, -2.03); Ag (4.05, 8.14, 0.01); Ag (6.07, -4.10, -2.02); Ag (6.07, -2.00, -0.01); Ag (6.11, -0.01, -2.03); Ag (6.08, 2.05, 0.00); Ag (6.12, 4.06, -2.04); Ag (6.11, 6.08, -0.03); Ag (8.08, -2.04, -2.04); Ag (8.10, -0.03, 0.01); Ag (8.12, 2.00, -2.01)

Relaxed (Å):
Ag (-6.27, 0.07, -1.99); Ag (-4.78, 0.83, 1.89); Ag (-6.26, 2.28, -0.30); Ag (-5.10, -1.42, 0.12); Ag (-2.74, -1.05, 1.60); Ag (-4.22, 1.29, -3.45); Ag (-3.98, 0.92, -0.67); Ag (-4.13, 3.54, -1.86); Ag (-3.62, 5.79, -0.30); Ag (-2.92, -3.04, -0.56); Ag (-1.65, -0.55, -0.87); Ag (-3.93, -1.31, -2.49); Ag (-1.89, 1.59, 1.34); Ag (-2.02, 2.89, -4.08); Ag (-4.06, 3.34, 0.94); Ag (-1.75, 4.93, -2.17); Ag (-1.01, 6.86, -0.42); Ag (-0.82, -3.01, 1.21); Ag (-1.54, -2.64, -2.98); Ag (-1.78, 0.07, -3.69); Ag (-1.69, 2.14, -1.50); Ag (-1.53, 4.26, 0.63); Ag (0.68, 6.15, -2.75); Ag (-0.64, -4.63, -1.11); Ag (0.88, -3.95, -3.37); Ag (0.10, -0.41, 1.34); Ag (0.37, 1.51, -4.81); Ag (0.50, 3.38, -2.71); Ag (0.91, 4.90, -0.31); Ag (0.86, -5.18, 1.18); Ag (0.53, -2.13, -1.17); Ag (0.61, -1.34, -4.30); Ag (0.65, 0.48, -2.24); Ag (0.61, 2.06, -0.02); Ag (3.00, 4.77, -2.11); Ag (2.29, -4.26, -0.99); Ag (1.94, -2.63, 1.30); Ag (2.84, -2.05, -2.69); Ag (2.46, -0.32, -0.23); Ag (2.87, 0.41, -4.01); Ag (2.27, 1.22, 2.11); Ag (2.92, 2.06, -1.69); Ag (0.58, 3.47, 2.22); Ag (4.29, -2.42, -0.33); Ag (3.98, -0.96, 2.02); Ag (5.08, 2.18, -3.39); Ag (4.72, 1.24, 0.51); Ag (2.66, 3.14, -4.36); Ag (3.02, 3.51, 0.73); Ag (4.75, -0.20, -1.96); Ag (6.83, 1.43, -1.32); Ag (5.19, 3.57, -0.96)